Tautomeric equilibria (calculated, isolated molecules, 298.15 K, ±0.9 to 3 kJ/mol)

tautomer A: tautomer B, ΔH (A to B) (kJ/mol), ΔG (A to B) (kJ/mol)
C=C(O)c1cc(Cc2ccccc2)no1: CC(=O)c1cc(Cc2ccccc2)no1, -44.3, -46.5
CC#CC1C(=O)NC(O)=C1c1ccc(N)cc1: CC#CC1C(=O)NC(=O)C1c1ccc(N)cc1, -82.3, -80.8
CC#CC1C(=O)N=C(O)C1c1ccc(N)cc1: CC#CC1C(=O)NC(=O)C1c1ccc(N)cc1, -65.3, -65.5
CC#CC1=C(O)N=C(O)C1c1ccc(N)cc1: CC#CC1C(=O)NC(=O)C1c1ccc(N)cc1, -106.6, -106.4
CC#CC1C(O)=NC(=O)C1c1ccc(N)cc1: CC#CC1C(=O)NC(=O)C1c1ccc(N)cc1, -67.1, -67.6
O=NCS: ON=CS, -79.4, -76.9
ONC=S: ON=CS, -6.2, -7.0
S=C1CC(Br)=C(Br)O1: Sc1cc(Br)c(Br)o1, -18.0, -19.4
C=C(O)OCCC=C(O)OC: COC(=O)CCCOC(C)=O, -221.8, -220.7
COC(O)=CCCOC(C)=O: COC(=O)CCCOC(C)=O, -111.0, -107.0
C=C(O)OCCCC(=O)OC: COC(=O)CCCOC(C)=O, -107.8, -106.5
C#CC1CC(S(C)(=O)=O)=C(O)O1: C#CC1CC(S(C)(=O)=O)C(=O)O1, -62.6, -63.5